A distorted molecule, computed positions (Å) and forces (kcal/mol/Å, ±0.2). Atoms in the order of the SMILES, hydrogens last

# O=C[C@H](/C=C\F)Cc1ccccc1

Energy above the relaxed shape: 35.4 kcal/mol

atom x y z Fx Fy Fz
O1 -2.765 0.971 -0.758 -22.3 97.5 -38.5
C2 -2.607 -0.095 -0.362 33.0 -135.8 65.5
C3 -1.342 -1.019 -0.683 -20.5 21.7 -42.4
C4 -0.831 -1.655 0.532 -18.0 -85.1 17.0
C5 -1.076 -3.006 0.752 69.8 56.7 97.3
F6 -1.669 -3.783 -0.070 -31.7 -30.7 -41.5
C7 -0.224 -0.214 -1.467 -37.0 -17.4 7.5
C8 0.607 0.629 -0.549 -18.7 -26.3 -26.6
C9 0.198 1.929 -0.207 -21.9 -57.3 -55.0
C10 1.053 2.610 0.527 -43.7 147.5 50.5
C11 2.181 2.168 1.031 113.3 -60.0 37.6
C12 2.619 0.858 0.716 -34.6 -5.3 -9.0
C13 1.773 0.034 -0.083 20.5 84.0 37.0
H14 -3.300 -0.650 0.416 13.6 21.1 -26.6
H15 -1.768 -1.807 -1.398 12.7 21.2 23.0
H16 -0.243 -1.131 1.276 -5.0 0.4 -1.6
H17 -0.700 -3.603 1.734 -20.3 38.2 -56.2
H18 -0.784 0.416 -2.170 9.2 -4.7 -3.3
H19 0.354 -1.003 -1.978 -0.4 16.0 0.7
H20 -0.679 2.386 -0.649 -0.1 -6.7 4.0
H21 0.774 3.681 0.852 7.2 -37.5 -17.0
H22 2.852 2.760 1.684 -16.9 -4.4 -13.3
H23 3.527 0.436 1.098 9.0 2.6 4.4
H24 2.109 -0.918 -0.330 2.9 -35.7 -13.5